**Conformers, computed (gas phase, atoms numbered as in the SMILES, hydrogens last, ±0.004 eV)**

C#CC[C@H](C=C)C[C@@H](C=C)CO

conformer: shape | relative energy (eV)
1: C2-C3-C4-C5 -172°; C3-C4-C5-C6 -12°; C3-C4-C7-C8 -174°; C4-C7-C8-C9 60°; C7-C8-C9-C10 -125° | 0.000
2: C2-C3-C4-C5 69°; C3-C4-C5-C6 -111°; C3-C4-C7-C8 -164°; C4-C7-C8-C9 73°; C7-C8-C9-C10 -119° | 0.011
3: C2-C3-C4-C5 -65°; C3-C4-C5-C6 -6°; C3-C4-C7-C8 -59°; C4-C7-C8-C9 -178°; C7-C8-C9-C10 -131° | 0.016
4: C2-C3-C4-C5 -59°; C3-C4-C5-C6 -112°; C3-C4-C7-C8 -167°; C4-C7-C8-C9 64°; C7-C8-C9-C10 -116° | 0.018
5: C2-C3-C4-C5 -64°; C3-C4-C5-C6 110°; C3-C4-C7-C8 -173°; C4-C7-C8-C9 153°; C7-C8-C9-C10 21° | 0.028

C#CC[C@H](C=C)C[C@@H](C=C)COC

1: C2-C3-C4-C5 -175°; C3-C4-C5-C6 120°; C3-C4-C7-C8 -171°; C4-C7-C8-C9 68°; C7-C8-C9-C10 -125° | 0.000
2: C2-C3-C4-C5 63°; C3-C4-C5-C6 118°; C3-C4-C7-C8 -172°; C4-C7-C8-C9 65°; C7-C8-C9-C10 -119° | 0.013
3: C2-C3-C4-C5 67°; C3-C4-C5-C6 121°; C3-C4-C7-C8 -55°; C4-C7-C8-C9 -178°; C7-C8-C9-C10 -114° | 0.023
4: C2-C3-C4-C5 -64°; C3-C4-C5-C6 116°; C3-C4-C7-C8 -178°; C4-C7-C8-C9 69°; C7-C8-C9-C10 15° | 0.043
5: C2-C3-C4-C5 63°; C3-C4-C5-C6 120°; C3-C4-C7-C8 -171°; C4-C7-C8-C9 73°; C7-C8-C9-C10 11° | 0.056

C#CC[C@H](C=C)C[C@H](C=C)OC(F)(F)F

1: C2-C3-C4-C5 64°; C3-C4-C5-C6 122°; C3-C4-C7-C8 -166°; C4-C7-C8-C9 -172°; C7-C8-C9-C10 117° | 0.000
2: C2-C3-C4-C5 -63°; C3-C4-C5-C6 119°; C3-C4-C7-C8 -170°; C4-C7-C8-C9 -173°; C7-C8-C9-C10 115° | 0.037
3: C2-C3-C4-C5 70°; C3-C4-C5-C6 121°; C3-C4-C7-C8 -54°; C4-C7-C8-C9 -59°; C7-C8-C9-C10 122° | 0.055
4: C2-C3-C4-C5 72°; C3-C4-C5-C6 -8°; C3-C4-C7-C8 -170°; C4-C7-C8-C9 -179°; C7-C8-C9-C10 118° | 0.087
5: C2-C3-C4-C5 -172°; C3-C4-C5-C6 -108°; C3-C4-C7-C8 -169°; C4-C7-C8-C9 -176°; C7-C8-C9-C10 6° | 0.096

C#CC[C@H](C=C)C[C@@H](C=C)OC(F)(F)F

1: C2-C3-C4-C5 69°; C3-C4-C5-C6 121°; C3-C4-C7-C8 -57°; C4-C7-C8-C9 180°; C7-C8-C9-C10 -114° | 0.000
2: C2-C3-C4-C5 74°; C3-C4-C5-C6 -4°; C3-C4-C7-C8 -57°; C4-C7-C8-C9 180°; C7-C8-C9-C10 -113° | 0.029
3: C2-C3-C4-C5 -64°; C3-C4-C5-C6 116°; C3-C4-C7-C8 -176°; C4-C7-C8-C9 66°; C7-C8-C9-C10 -118° | 0.037
4: C2-C3-C4-C5 -169°; C3-C4-C5-C6 -111°; C3-C4-C7-C8 -167°; C4-C7-C8-C9 66°; C7-C8-C9-C10 -117° | 0.045
5: C2-C3-C4-C5 -63°; C3-C4-C5-C6 120°; C3-C4-C7-C8 -66°; C4-C7-C8-C9 180°; C7-C8-C9-C10 -119° | 0.076

C#CC[C@H](C=C)C[C@H](C=C)Oc1ccccc1

1: C2-C3-C4-C5 -171°; C3-C4-C5-C6 -108°; C3-C4-C7-C8 -168°; C4-C7-C8-C9 -174°; C7-C8-C9-C10 -113° | 0.000
2: C2-C3-C4-C5 -157°; C3-C4-C5-C6 119°; C3-C4-C7-C8 -56°; C4-C7-C8-C9 -158°; C7-C8-C9-C10 -110° | 0.042
3: C2-C3-C4-C5 65°; C3-C4-C5-C6 122°; C3-C4-C7-C8 -63°; C4-C7-C8-C9 83°; C7-C8-C9-C10 -134° | 0.045
4: C2-C3-C4-C5 -161°; C3-C4-C5-C6 120°; C3-C4-C7-C8 -63°; C4-C7-C8-C9 -61°; C7-C8-C9-C10 -108° | 0.047
5: C2-C3-C4-C5 -64°; C3-C4-C5-C6 -9°; C3-C4-C7-C8 -62°; C4-C7-C8-C9 -157°; C7-C8-C9-C10 -113° | 0.065

C#CC[C@H](C=C)C[C@@H](C=C)[N+](=O)[O-]

1: C2-C3-C4-C5 64°; C3-C4-C5-C6 120°; C3-C4-C7-C8 -168°; C4-C7-C8-C9 170°; C7-C8-C9-C10 -123° | 0.000
2: C2-C3-C4-C5 75°; C3-C4-C5-C6 -5°; C3-C4-C7-C8 -55°; C4-C7-C8-C9 -176°; C7-C8-C9-C10 -6° | 0.021
3: C2-C3-C4-C5 -167°; C3-C4-C5-C6 120°; C3-C4-C7-C8 -69°; C4-C7-C8-C9 -177°; C7-C8-C9-C10 -124° | 0.034
4: C2-C3-C4-C5 62°; C3-C4-C5-C6 120°; C3-C4-C7-C8 -175°; C4-C7-C8-C9 73°; C7-C8-C9-C10 9° | 0.037
5: C2-C3-C4-C5 -66°; C3-C4-C5-C6 -7°; C3-C4-C7-C8 -64°; C4-C7-C8-C9 -175°; C7-C8-C9-C10 -122° | 0.042